Tautomeric equilibria, calculated (gas phase, 298.15 K, ±0.5 kcal/mol):

tautomer A,tautomer B,ΔH (A to B) (kcal/mol),ΔG (A to B) (kcal/mol)
CS(=O)(=O)C1CC(C2CC2)=C(O)O1,CS(=O)(=O)C1CC(C2CC2)C(=O)O1,-23.2,-23.2
CS(=O)(=O)C1=C(O)OC(C2CC2)C1,CS(=O)(=O)C1CC(C2CC2)OC1=O,-15.6,-15.7
CS(=O)(=O)C1CC(=CO)C(=O)O1,CS(=O)(=O)C1CC(C=O)C(=O)O1,-0.1,-0.8
CS(=O)(=O)C1CC(C=O)=C(O)O1,CS(=O)(=O)C1CC(C=O)C(=O)O1,-10.1,-10.8
CS(=O)(=O)C1=C(O)OC(=CO)C1,CS(=O)(=O)C1CC(C=O)OC1=O,-20.6,-20.5
CS(=O)(=O)C1=C(O)OC(C=O)C1,CS(=O)(=O)C1CC(C=O)OC1=O,-14.4,-14.3
CS(=O)(=O)C1CC(=CO)OC1=O,CS(=O)(=O)C1CC(C=O)OC1=O,-6.7,-6.5
CS(=O)(=O)C1CC(CN)=C(O)O1,CS(=O)(=O)C1CC(CN)C(=O)O1,-22.0,-22.1
CS(=O)(=O)C1=C(O)OC(CN)C1,CS(=O)(=O)C1CC(CN)OC1=O,-15.4,-15.7
CS(=O)(=O)C1=C(O)OC(CO)C1,CS(=O)(=O)C1CC(CO)OC1=O,-15.6,-15.8
CS(=O)(=O)C1CC(Cl)=C(O)O1,CS(=O)(=O)C1CC(Cl)C(=O)O1,-23.2,-22.8
CS(=O)(=O)C1=C(O)OC(Cl)C1,CS(=O)(=O)C1CC(Cl)OC1=O,-14.1,-14.3
CS(=O)(=O)C1=C(O)OC(F)C1,CS(=O)(=O)C1CC(F)OC1=O,-14.1,-14.4
CS(=O)(=O)C1CC(=O)C(O)O1,CS(=O)(=O)C1CC(O)C(=O)O1,-10.3,-10.7
CS(=O)(=O)C1CC(O)=C(O)O1,CS(=O)(=O)C1CC(O)C(=O)O1,-26.9,-26.5
CS(=O)(=O)C1C=C(O)C(O)O1,CS(=O)(=O)C1CC(O)C(=O)O1,-16.4,-17.0
CS(=O)(=O)C1=C(O)OC(O)C1,CS(=O)(=O)C1CC(O)OC1=O,-16.8,-16.3